Enthalpies of homolysis of NCNS(=O)(=O)c1cccc(C(N)=O)c1 (calculated, gas phase, 298.15 K, machine-learned potential, ±3 kJ/mol)

bond,radicals formed,enthalpy of homolysis (kJ/mol)
C-H,NCNS(=O)(=O)c1[c]ccc(C(N)=O)c1 + [H],479
C-H,NCNS(=O)(=O)c1c[c]cc(C(N)=O)c1 + [H],474
C-H,NCNS(=O)(=O)c1cc[c]c(C(N)=O)c1 + [H],471
C-H,NCNS(=O)(=O)c1[c]c(C(N)=O)ccc1 + [H],471
N-H,[NH]C(=O)c1cccc(S(=O)(=O)NCN)c1 + [H],466
N-H,NC[N]S(=O)(=O)c1cccc(C(N)=O)c1 + [H],430
N-H,[NH]CNS(=O)(=O)c1cccc(C(N)=O)c1 + [H],425
C-C,NCNS(=O)(=O)c1c[c]ccc1 + N[C]=O,422
C-N,NCNS(=O)(=O)c1cccc([C]=O)c1 + [NH2],416
C-H,N[CH]NS(=O)(=O)c1cccc(C(N)=O)c1 + [H],387
C-N,[CH2]N + [NH]S(=O)(=O)c1cccc(C(N)=O)c1,356
C-S,NCN[S](=O)=O + NC(=O)c1c[c]ccc1,350
C-N,[NH2] + [CH2]NS(=O)(=O)c1cccc(C(N)=O)c1,350
N-S,[NH]CN + NC(=O)c1cccc([S](=O)=O)c1,308